Conformers of C#CC[C@](C)(F)[C@](C)(c1conn1)[C@@H](C)C(=O)O, computed (isolated molecules, atoms numbered as in the SMILES, hydrogens last, ±0.1 kcal/mol)

conformer: shape | energy above the lowest (kcal/mol)
1: C2-C3-C4-C5 -50°; C3-C4-C7-C8 61°; C4-C7-C9-C10 -78°; C4-C7-C14-C15 -179°; C7-C14-C16-O17 -73° | 0.00
2: C2-C3-C4-C5 50°; C3-C4-C7-C8 56°; C4-C7-C9-C10 -89°; C4-C7-C14-C15 -177°; C7-C14-C16-O17 -73° | 0.27
3: C2-C3-C4-C5 49°; C3-C4-C7-C8 -74°; C4-C7-C9-C10 -48°; C4-C7-C14-C15 60°; C7-C14-C16-O17 -77° | 0.31
4: C2-C3-C4-C5 164°; C3-C4-C7-C8 -178°; C4-C7-C9-C10 66°; C4-C7-C14-C15 -173°; C7-C14-C16-O17 -69° | 1.00
5: C2-C3-C4-C5 60°; C3-C4-C7-C8 69°; C4-C7-C9-C10 149°; C4-C7-C14-C15 89°; C7-C14-C16-O17 -68° | 1.11